## Computed electron affinities of radicals (isolated molecules, 298.15 K, ±0.6 kcal/mol)

radical: anion | electron affinity (kcal/mol)
- CC(C)C1CS[C](C=O)C1S(C)(=O)=O: CC(C)C1CS[C-](C=O)C1S(C)(=O)=O | 53.5
- CC(C)C1CSC(C=O)[C]1S(C)(=O)=O: CC(C)C1CSC(C=O)[C-]1S(C)(=O)=O | 56.8
- [CH2]S(=O)(=O)C1C(C=O)SCC1C(C)C: [CH2-]S(=O)(=O)C1C(C=O)SCC1C(C)C | 60.5
- N#CC1=NC([N+](=O)[O-])=C[N]1: N#Cc1nc([N+](=O)[O-])c[n-]1 | 105.1